## Vibrations, calculated (gas phase, harmonic)

### COc1ccc(/C=C/C=C/[C@H]2CO2)cc1, C13H14O2

Vibrational wavenumbers, cm⁻¹: 23, 36, 54, 76, 95, 137, 147, 197, 218, 235, 278, 310, 315, 391, 423, 451, 468, 480, 533, 569, 644, 666, 728, 772, 807, 809, 824, 844, 864, 885, 890, 946, 962, 969, 976, 1020, 1028, 1065, 1083, 1099, 1129, 1162, 1170, 1179, 1183, 1196, 1214, 1232, 1245, 1276, 1289, 1318, 1329, 1331, 1343, 1374, 1429, 1455, 1480, 1506, 1517, 1523, 1554, 1621, 1657, 1670, 1698, 3022, 3090, 3109, 3126, 3139, 3153, 3156, 3159, 3167, 3175, 3190, 3208, 3209, 3221
Zero-point energy: 6.479 eV
Entropy at 298.15 K (vibrations below 60 cm^-1 counted as 60): 503.7 J/(mol K)
Rotational constants (GHz): 3.165, 0.159, 0.153

### COc1ccc(/C=C/C=C\[C@H]2CO2)cc1, C13H14O2

Vibrational wavenumbers, cm⁻¹: 19, 48, 49, 61, 104, 136, 153, 185, 242, 256, 268, 294, 335, 390, 420, 425, 473, 509, 556, 579, 631, 651, 728, 774, 781, 820, 839, 840, 851, 867, 876, 947, 953, 967, 976, 1008, 1028, 1054, 1082, 1096, 1130, 1157, 1164, 1183, 1185, 1196, 1214, 1238, 1264, 1276, 1284, 1308, 1334, 1342, 1351, 1375, 1451, 1474, 1480, 1507, 1517, 1526, 1553, 1620, 1654, 1663, 1693, 3023, 3091, 3108, 3137, 3151, 3159, 3160, 3175, 3175, 3181, 3190, 3204, 3208, 3220
Zero-point energy: 6.484 eV
Entropy at 298.15 K (vibrations below 60 cm^-1 counted as 60): 504.9 J/(mol K)
Rotational constants (GHz): 2.123, 0.174, 0.163

### COc1ccc(/C=C\C=C\[C@H]2CO2)cc1, C13H14O2

Vibrational wavenumbers, cm⁻¹: 26, 39, 68, 76, 108, 130, 170, 188, 223, 251, 290, 312, 366, 415, 425, 429, 452, 504, 529, 558, 637, 682, 722, 758, 781, 825, 827, 841, 861, 865, 875, 955, 962, 972, 986, 1015, 1030, 1079, 1089, 1099, 1129, 1154, 1165, 1183, 1189, 1197, 1212, 1220, 1246, 1274, 1280, 1294, 1326, 1333, 1339, 1408, 1445, 1461, 1480, 1507, 1518, 1528, 1554, 1616, 1650, 1664, 1700, 3022, 3090, 3106, 3138, 3146, 3155, 3159, 3163, 3168, 3176, 3189, 3202, 3207, 3220
Zero-point energy: 6.486 eV
Entropy at 298.15 K (vibrations below 60 cm^-1 counted as 60): 500.8 J/(mol K)
Rotational constants (GHz): 1.338, 0.209, 0.189